## Enthalpies of homolysis (calculated, isolated molecules, 298.15 K, ±2 kJ/mol)

### ClCCCCBr

| bond | radicals formed | enthalpy of homolysis (kJ/mol) |
| --- | --- | --- |
| C-Cl | chlorine atom ([Cl]) + [CH2]CCCBr | 357.0 |
| C-C | [CH2]Cl + [CH2]CCBr | 373.7 |
| C-C | [CH2]CCl + [CH2]CBr | 366.7 |
| C-C | [CH2]CCCl + [CH2]Br | 378.9 |
| C-Br | [CH2]CCCCl + bromine atom ([Br]) | 299.7 |
| C-H | Cl[CH]CCCBr + hydrogen atom ([H]) | 407.6 |
| C-H | ClC[CH]CCBr + hydrogen atom ([H]) | 412.8 |
| C-H | ClCC[CH]CBr + hydrogen atom ([H]) | 404.4 |
| C-H | ClCCC[CH]Br + hydrogen atom ([H]) | 412.8 |

### N#CC(N)NC(=O)c1ccccc1

| bond | radicals formed | enthalpy of homolysis (kJ/mol) |
| --- | --- | --- |
| C-C | [C]#N + N[CH]NC(=O)c1ccccc1 | 457.1 |
| C-N | N#C[CH]NC(=O)c1ccccc1 + amino radical ([NH2]) | 306.7 |
| C-N | N#C[CH]N + [NH]C(=O)c1ccccc1 | 329.2 |
| C-N | N#CC([NH])N + O=[C]c1ccccc1 | 410.4 |
| C-C | N#CC(N)N[C]=O + phenyl radical ([c]1ccccc1) | 430.1 |
| C-H | N#C[C](N)NC(=O)c1ccccc1 + hydrogen atom ([H]) | 339.9 |
| N-H | N#CC([NH])NC(=O)c1ccccc1 + hydrogen atom ([H]) | 437.8 |
| N-H | N#CC(N)[N]C(=O)c1ccccc1 + hydrogen atom ([H]) | 449.2 |
| C-H | N#CC(N)NC(=O)c1[c]cccc1 + hydrogen atom ([H]) | 464.6 |
| C-H | N#CC(N)NC(=O)c1c[c]ccc1 + hydrogen atom ([H]) | 474.2 |
| C-H | N#CC(N)NC(=O)c1cc[c]cc1 + hydrogen atom ([H]) | 473.8 |

### COc1ccc2cccc(C(C)=O)c2c1

| bond | radicals formed | enthalpy of homolysis (kJ/mol) |
| --- | --- | --- |
| C-O | methyl radical ([CH3]) + CC(=O)c1cccc2ccc([O])cc12 | 273.7 |
| C-O | methoxy radical (C[O]) + CC(=O)c1cccc2cc[c]cc12 | 433.7 |
| C-C | COc1ccc2ccc[c]c2c1 + acetyl radical (C[C]=O) | 402.7 |
| C-C | COc1ccc2cccc([C]=O)c2c1 + methyl radical ([CH3]) | 343.7 |
| C-H | [CH2]Oc1ccc2cccc(C(C)=O)c2c1 + hydrogen atom ([H]) | 411.1 |
| C-H | COc1[c]cc2cccc(C(C)=O)c2c1 + hydrogen atom ([H]) | 479.8 |
| C-H | COc1c[c]c2cccc(C(C)=O)c2c1 + hydrogen atom ([H]) | 473.2 |
| C-H | COc1ccc2[c]ccc(C(C)=O)c2c1 + hydrogen atom ([H]) | 472.3 |
| C-H | COc1ccc2c[c]cc(C(C)=O)c2c1 + hydrogen atom ([H]) | 474.2 |
| C-H | COc1ccc2cc[c]c(C(C)=O)c2c1 + hydrogen atom ([H]) | 462.4 |
| C-H | [CH2]C(=O)c1cccc2ccc(OC)cc12 + hydrogen atom ([H]) | 401.7 |
| C-H | COc1[c]c2c(C(C)=O)cccc2cc1 + hydrogen atom ([H]) | 463.9 |